Electron affinities of radicals, calculated (isolated molecules, 298.15 K, machine-learned potential, ±0.03 eV)

| radical | anion | electron affinity (eV) |
| --- | --- | --- |
| CC1[C](C(=O)O)CCSC1C(F)F | CC1[C-](C(=O)O)CCSC1C(F)F | 2.128 |
| CC1C(C([O])=O)CCSC1C(F)F | CC1C(C(=O)[O-])CCSC1C(F)F | 3.871 |
| CC1C(N(C)C[CH]C(=O)c2cccs2)CCCC1(C)[N+](=O)[O-] | CC1C(N(C)C[CH-]C(=O)c2cccs2)CCCC1(C)[N+](=O)[O-] | 2.349 |
| CC1C([N]O)CCC1S(=O)(=O)c1cscc1NO | CC1C([N-]O)CCC1S(=O)(=O)c1cscc1NO | 0.813 |
| CC1[C](S(=O)(=O)c2cscc2NO)CCC1NO | CC1[C-](S(=O)(=O)c2cscc2NO)CCC1NO | 2.410 |
| CC1C(NO)CCC1S(=O)(=O)c1cscc1[N]O | CC1C(NO)CCC1S(=O)(=O)c1cscc1[N-]O | 1.955 |
| CC1C(NO)CCC1S(=O)(=O)c1cscc1N[O] | CC1C(NO)CCC1S(=O)(=O)c1cscc1N[O-] | 1.444 |
| CC1C([O])CSC1CN | CC1C([O-])CSC1CN | 2.612 |